**Computed geometry and vibrations (gas phase, Å, at the energy minimum)**

N#Cc1ccc(C[C@@H](N=O)[C@H]2CO2)cc1, C11H10N2O2

25
C11H10N2O2
H -0.67 -1.08 -1.98
N -0.21 0.19 -3.60
H 1.02 -1.92 -0.30
C -0.07 -0.18 -2.16
C 0.42 1.25 0.92
C -1.57 -0.08 0.68
C -1.54 -0.39 2.03
C 1.79 -1.39 -0.86
H 1.18 1.89 0.49
H -2.37 -0.48 0.06
C -0.47 -0.20 4.23
H -2.30 -1.02 2.47
H 1.25 1.34 2.90
N -0.43 -0.47 5.36
C 1.38 -0.43 -1.89
O -1.13 -0.36 -4.15
H 2.74 -1.26 -0.37
C -0.52 0.12 2.83
C 0.46 0.95 2.28
H -0.02 1.90 -1.60
C -0.62 1.02 -1.37
C -0.60 0.74 0.11
H -1.64 1.21 -1.70
H 2.05 0.38 -2.15
O 1.86 -1.73 -2.25

Vibrational wavenumbers, cm⁻¹: 31, 38, 46, 53, 85, 124, 149, 189, 249, 277, 279, 346, 406, 408, 449, 471, 515, 547, 556, 598, 656, 713, 750, 821, 836, 853, 857, 880, 916, 944, 976, 991, 1004, 1041, 1056, 1099, 1114, 1140, 1162, 1172, 1200, 1220, 1222, 1237, 1273, 1287, 1311, 1326, 1346, 1359, 1444, 1458, 1497, 1535, 1549, 1594, 1613, 1661, 2282, 3051, 3069, 3104, 3114, 3135, 3180, 3183, 3210, 3210, 3211
Zero-point energy: 5.188 eV
Entropy at 298.15 K (vibrations below 60 cm^-1 counted as 60): 495.4 J/(mol K)
Rotational constants (GHz): 1.348, 0.303, 0.277

N#Cc1ccc(C[C@@H](N=O)c2ccncc2)cc1, C14H11N3O

29
C14H11N3O
C -3.42 -2.87 -1.22
C -1.18 2.70 1.01
N -4.48 -3.30 -1.42
N 3.12 0.71 1.27
O 3.62 0.19 2.24
H 2.23 2.39 -0.63
H 0.71 4.29 -1.09
C -0.44 -0.65 -1.37
H -0.12 0.25 -1.87
C -2.12 -2.33 -0.96
N -0.80 3.65 0.15
C 1.71 0.26 1.03
H 2.17 -0.17 -1.03
C 0.43 -1.29 -0.47
C -1.70 -1.17 -1.62
H -0.76 0.87 2.05
H 0.66 -2.95 0.87
H -1.59 -3.88 0.43
H -2.37 -0.68 -2.31
C 0.85 1.46 0.75
C -0.00 -2.45 0.17
C -0.39 1.60 1.34
C 1.78 -0.71 -0.16
H -2.15 2.83 1.46
C 1.26 2.45 -0.15
H 1.36 -0.27 1.92
C 0.41 3.51 -0.41
C -1.26 -2.97 -0.07
H 2.48 -1.51 0.08

Vibrational wavenumbers, cm⁻¹: 21, 35, 42, 48, 65, 93, 137, 156, 180, 246, 277, 317, 350, 381, 393, 408, 452, 468, 505, 548, 556, 574, 644, 656, 676, 712, 751, 759, 814, 822, 838, 855, 856, 887, 965, 967, 978, 987, 991, 1006, 1008, 1040, 1042, 1092, 1106, 1128, 1175, 1200, 1219, 1222, 1236, 1243, 1266, 1279, 1317, 1338, 1349, 1356, 1387, 1444, 1446, 1494, 1531, 1548, 1592, 1612, 1613, 1647, 1661, 2282, 3051, 3065, 3107, 3175, 3177, 3180, 3186, 3194, 3203, 3210, 3211
Zero-point energy: 6.016 eV
Entropy at 298.15 K (vibrations below 60 cm^-1 counted as 60): 527.9 J/(mol K)
Rotational constants (GHz): 0.645, 0.275, 0.214

N#Cc1ccc(C[C@@H](O)N=O)cc1, C9H8N2O2

21
C9H8N2O2
C -3.77 -0.49 -0.90
C 0.14 0.64 0.22
C -0.72 0.05 1.15
C -2.44 -0.11 -0.52
H 1.58 1.36 1.64
N -4.84 -0.80 -1.21
O 2.15 -1.21 1.36
C -1.59 0.48 -1.46
C -2.00 -0.32 0.79
C -0.31 0.85 -1.08
H 2.03 -1.99 0.79
H 0.35 1.30 -1.81
H -2.67 -0.78 1.50
H -1.94 0.65 -2.47
O 2.30 -1.74 -1.09
H -0.37 -0.13 2.16
N 2.57 -0.58 -0.92
H 3.53 0.17 0.73
C 2.51 -0.18 0.52
C 1.55 1.01 0.61
H 1.93 1.81 -0.03

Vibrational wavenumbers, cm⁻¹: 38, 48, 82, 96, 149, 153, 263, 292, 368, 390, 404, 410, 421, 462, 548, 551, 630, 655, 680, 736, 791, 808, 831, 856, 880, 911, 977, 991, 992, 1042, 1123, 1152, 1189, 1201, 1220, 1237, 1252, 1318, 1328, 1350, 1385, 1403, 1446, 1481, 1549, 1597, 1613, 1662, 2281, 3020, 3066, 3120, 3185, 3197, 3211, 3213, 3667
Zero-point energy: 4.273 eV
Entropy at 298.15 K (vibrations below 60 cm^-1 counted as 60): 449.3 J/(mol K)
Rotational constants (GHz): 1.828, 0.429, 0.413

N#Cc1ccc(CCN=O)cc1, C9H8N2O

20
C9H8N2O
C 0.16 0.26 1.29
C -0.05 -0.43 0.09
C -1.09 -0.01 -0.74
H 2.64 -0.33 -0.55
C -1.68 1.73 0.81
C -2.53 2.82 1.18
C 2.03 -1.04 -1.11
H -0.48 1.85 2.59
H 1.22 -2.08 0.57
H 0.96 -0.06 1.95
H 0.30 -2.29 -0.91
H -2.71 1.37 -1.04
N 2.99 -2.07 -1.59
H 1.72 -0.51 -2.02
N -3.21 3.71 1.48
H -1.26 -0.54 -1.67
C -0.65 1.32 1.65
C 0.85 -1.56 -0.31
C -1.90 1.06 -0.40
O 2.70 -3.19 -1.26

Vibrational wavenumbers, cm⁻¹: 35, 52, 56, 147, 151, 177, 213, 290, 342, 408, 433, 486, 548, 564, 656, 665, 728, 733, 769, 837, 853, 855, 887, 976, 982, 990, 1041, 1092, 1118, 1148, 1199, 1220, 1235, 1291, 1292, 1320, 1350, 1373, 1444, 1454, 1496, 1549, 1598, 1612, 1661, 2282, 3045, 3066, 3085, 3117, 3180, 3181, 3209, 3210
Zero-point energy: 4.135 eV
Entropy at 298.15 K (vibrations below 60 cm^-1 counted as 60): 436.5 J/(mol K)
Rotational constants (GHz): 4.031, 0.361, 0.347